Isomers (computed, gas phase, 298.15 K, ±1 kJ/mol)

C5H9BrNOP:

isomer,enthalpy above the lowest of these (kJ/mol)
CP(C)CC(=O)/N=C\Br,0
CP(C)CC(=O)/N=C/Br,7

C12H15NO3:

isomer,enthalpy above the lowest of these (kJ/mol)
COc1ccc(/C(CCC(C)=O)=N/O)cc1,0
COc1ccc(/C(CCC(C)=O)=N\O)cc1,6

C8H9NO3:

isomer,enthalpy above the lowest of these (kJ/mol)
N#CC/C=C/C(=O)OC[C@@H]1CO1,0
N#CC/C=C\C(=O)OC[C@@H]1CO1,6

C11H9F3:

isomer,enthalpy above the lowest of these (kJ/mol)
C=C(/C=C/c1ccc(F)cc1)C(F)F,0
C=C(/C=C\c1ccc(F)cc1)C(F)F,17